Conformers, computed (isolated molecules, atoms numbered as in the SMILES, hydrogens last, ±0.004 eV)

**CC(=O)N/C=C(\C)CO**

conformer  shape                                                                      energy above the lowest (eV)
1          C1-C2-N4-C5 178°; C2-N4-C5-C6 -179°; C5-C6-C8-O9 -117°; C6-C8-O9-H20 61°   0.000
2          C1-C2-N4-C5 177°; C2-N4-C5-C6 179°; C5-C6-C8-O9 -120°; C6-C8-O9-H20 -173°  0.047
3          C1-C2-N4-C5 0°; C2-N4-C5-C6 177°; C5-C6-C8-O9 119°; C6-C8-O9-H20 -57°      0.057
4          C1-C2-N4-C5 178°; C2-N4-C5-C6 -177°; C5-C6-C8-O9 -6°; C6-C8-O9-H20 -63°    0.067
5          C1-C2-N4-C5 177°; C2-N4-C5-C6 178°; C5-C6-C8-O9 -117°; C6-C8-O9-H20 -79°   0.080

**CC(=O)OC1=CCC[C@@H]1C=O**

conformer  shape                                                   energy above the lowest (eV)
1          C1-C2-O4-C5 174°; C2-O4-C5-C6 111°; C8-C9-C10-O11 139°  0.000
2          C1-C2-O4-C5 179°; C2-O4-C5-C6 -2°; C8-C9-C10-O11 8°     0.007
3          C1-C2-O4-C5 -179°; C2-O4-C5-C6 -1°; C8-C9-C10-O11 10°   0.008
4          C1-C2-O4-C5 175°; C2-O4-C5-C6 3°; C8-C9-C10-O11 -109°   0.036
5          C1-C2-O4-C5 -179°; C2-O4-C5-C6 93°; C8-C9-C10-O11 1°    0.054

**CC(=O)Nc1nc2ccc(C=O)cc2[nH]1**

conformer  shape                                                                                       energy above the lowest (eV)
1          C1-C2-N4-C5 -180°; C2-N4-C5-N6 180°; C9-C10-C11-O12 -180°; hydrogen bond N15-H···O3 2.03 Å  0.000
2          C1-C2-N4-C5 0°; C2-N4-C5-N6 0°; C9-C10-C11-O12 -180°                                        0.318

**O=C1[C@@H](CCl)CC[C@@H]1O**

conformer  shape                                                                  energy above the lowest (eV)
1          C2-C3-C4-Cl5 61°; C7-C8-O9-H18 -143°; hydrogen bond O9-H···O1 2.29 Å   0.000
2          C2-C3-C4-Cl5 -175°; C7-C8-O9-H18 -146°                                 0.027
3          C2-C3-C4-Cl5 65°; C7-C8-O9-H18 -176°                                   0.111
4          C2-C3-C4-Cl5 -69°; C7-C8-O9-H18 -134°; hydrogen bond O9-H···O1 2.19 Å  0.134
5          C2-C3-C4-Cl5 -63°; C7-C8-O9-H18 -148°; hydrogen bond O9-H···O1 2.26 Å  0.208